# Effects of one substituent, calculated (gas phase, 298.15 K, from a machine-learned potential, ±0.5 kcal/mol)

## Bond dissociation enthalpy

| substituent | molecule | product | bond dissociation enthalpy (kcal/mol) |
| --- | --- | --- | --- |
| methylsulfonyl | CC(N)CS(C)(=O)=O | C[C](N)CS(C)(=O)=O + [H] | 88.4 |
| nitro | CC(N)C[N+](=O)[O-] | C[C](N)C[N+](=O)[O-] + [H] | 88.7 |
| methylthio | CSCC(C)N | CSC[C](C)N + [H] | 89.8 |
| cyclopropyl | CC(N)CC1CC1 | C[C](N)CC1CC1 + [H] | 90.9 |
| fluoro | CC(N)CF | C[C](N)CF + [H] | 91.2 |

| substituent | molecule | product | bond dissociation enthalpy (kcal/mol) |
| --- | --- | --- | --- |
| isopropyl | CC(C)c1ccccc1C#N | CC(C)c1[c]cccc1C#N + [H] | 112.5 |
| methoxy | COc1ccccc1C#N | COc1[c]cccc1C#N + [H] | 113.2 |
| H | benzonitrile (N#Cc1ccccc1) | N#Cc1c[c]ccc1 + [H] | 113.4 |
| mercapto | N#Cc1ccccc1S | N#Cc1ccc[c]c1S + [H] | 113.9 |
| methylsulfonyl | CS(=O)(=O)c1ccccc1C#N | CS(=O)(=O)c1[c]cccc1C#N + [H] | 115.7 |

## Oxime formation with NO

| substituent | molecule | product | reaction enthalpy (kcal/mol) |
| --- | --- | --- | --- |
| phenoxy | N#CCC(C=O)Oc1ccccc1 | N#CCC(C=NO)Oc1ccccc1 + O | -14.8 |
| 4-pyridyl | N#CCC(C=O)c1ccncc1 | N#CCC(C=NO)c1ccncc1 + O | -13.4 |
| acetamido | CC(=O)NC(C=O)CC#N | CC(=O)NC(C=NO)CC#N + O | -13.3 |
| vinyl | C=CC(C=O)CC#N | C=CC(C=NO)CC#N + O | -13.0 |
| H | N#CCCC=O | N#CCCC=NO + O | -12.9 |